Reaction enthalpies from bond strengths (computed, gas phase, 298.15 K, bond dissociation enthalpies in kcal/mol, ±0.5 kcal/mol)

OCc1ccc(C(F)(F)F)nn1 + ClCl -> Cl + OCc1cc(Cl)c(C(F)(F)F)nn1
Broken: H-C in OCc1ccc(C(F)(F)F)nn1 113.2, Cl-Cl in ClCl 57.8
Formed: H-Cl in Cl 103.0, C-Cl in OCc1cc(Cl)c(C(F)(F)F)nn1 93.0
ΔH = 171.0 - 196.0 = -25.0 kcal/mol

OCc1ccc(C2CC2)nn1 + Br -> Brc1ccc(C2CC2)nn1 + CO
Broken: C-C in OCc1ccc(C2CC2)nn1 99.3, Br-H in Br 87.2
Formed: C-Br in Brc1ccc(C2CC2)nn1 78.0, C-H in CO 96.0
ΔH = 186.5 - 174.0 = 12.5 kcal/mol

OCc1ccc(Cl)nn1 + C -> Cc1ccc(Cl)nn1 + CO
Broken: C-C in OCc1ccc(Cl)nn1 99.4, C-H in C 104.7
Formed: C-C in Cc1ccc(Cl)nn1 102.7, C-H in CO 96.0
ΔH = 204.1 - 198.7 = 5.4 kcal/mol